# Calculated geometry and vibrations (gas phase, Å, at the energy minimum)

## C[S@@](=O)C1=C[C@@H]2CC[C@H]1C2, C8H12OS

Vibrational wavenumbers, cm⁻¹: 67, 94, 146, 220, 226, 258, 345, 352, 430, 476, 495, 581, 691, 711, 789, 824, 846, 859, 867, 898, 934, 947, 954, 969, 974, 976, 1044, 1058, 1069, 1119, 1145, 1151, 1196, 1203, 1236, 1246, 1286, 1312, 1315, 1327, 1335, 1345, 1453, 1471, 1492, 1495, 1518, 1620, 3043, 3054, 3059, 3070, 3109, 3113, 3120, 3126, 3130, 3150, 3159, 3226
Zero-point energy: 489 kJ/mol
Entropy at 298.15 K (vibrations below 60 cm^-1 counted as 60): 397.7 J/(mol K)
Rotational constants (GHz): 2.454, 0.811, 0.766

22
C[S@@](=O)C1=C[C@@H]2CC[C@H]1C2 C8H12OS
C -0.6678 1.7625 1.3048
C 0.3340 -2.3444 -2.1236
H 1.9725 -0.3290 1.0126
C 0.5997 0.6221 -0.4233
H 0.2786 2.7804 -0.3919
H 0.6940 -2.9644 -1.3056
H -1.7419 1.7044 1.4658
C -0.6598 -0.6650 1.0349
C 1.3431 0.5543 0.9205
H -1.4150 -1.3209 1.4410
C -0.2918 1.8731 -0.1962
H 1.2026 0.6510 -1.3276
S -1.1209 -1.4540 -1.5505
H 1.9204 1.4566 1.1266
C 0.0539 0.4587 1.7523
H -0.2867 2.6135 1.8685
C -0.3174 -0.5729 -0.2572
H 0.1613 0.3486 2.8271
H 0.0193 -2.9585 -2.9634
H 1.0923 -1.6308 -2.4419
H -1.1596 1.8704 -0.8524
O -2.0109 -2.4555 -0.9205

## C[S@@](=O)C1=C[C@H]2CC[C@@H]1C2, C8H12OS

Vibrational wavenumbers, cm⁻¹: 50, 90, 154, 217, 226, 280, 308, 377, 422, 454, 502, 594, 696, 704, 789, 824, 846, 852, 870, 896, 931, 950, 953, 964, 970, 978, 1044, 1059, 1080, 1101, 1144, 1150, 1195, 1202, 1242, 1247, 1285, 1311, 1315, 1327, 1335, 1348, 1453, 1471, 1493, 1497, 1519, 1622, 3044, 3054, 3061, 3072, 3114, 3118, 3129, 3133, 3136, 3153, 3156, 3211
Zero-point energy: 489 kJ/mol
Entropy at 298.15 K (vibrations below 60 cm^-1 counted as 60): 398.4 J/(mol K)
Rotational constants (GHz): 2.397, 0.847, 0.794

22
C[S@@](=O)C1=C[C@H]2CC[C@@H]1C2 C8H12OS
C -0.4597 -0.0471 0.6386
C 1.6713 0.7685 0.4012
H 2.4450 1.4225 0.7915
H 1.2449 -1.1314 -2.0977
H -0.8918 0.0376 -1.5382
C -0.0743 0.0459 -0.8235
H 0.6895 0.2876 2.4438
H -2.9630 1.2273 1.1327
H 1.4042 1.4335 -1.6832
C -3.1039 0.2609 0.6528
C 0.8240 1.2921 -0.7704
C 2.1909 -0.5696 -0.2018
O -2.0274 -2.1301 0.4717
H 2.4840 -1.2739 0.5738
H -4.0752 -0.1545 0.9099
H 3.0596 -0.3801 -0.8313
H 0.6074 -2.0350 -0.7214
C 0.5849 0.3656 1.3714
H -3.0031 0.3370 -0.4278
S -1.8703 -0.8903 1.2737
H 0.2778 2.2013 -0.5243
C 0.9852 -1.0677 -1.0416

## N[C@@H](O)CC(=O)C[N+](=O)[O-], C4H8N2O4

Vibrational wavenumbers, cm⁻¹: 18, 46, 62, 106, 124, 202, 305, 350, 372, 443, 448, 467, 504, 525, 543, 695, 777, 833, 860, 882, 928, 966, 1017, 1085, 1117, 1150, 1183, 1225, 1266, 1326, 1340, 1383, 1396, 1411, 1437, 1447, 1471, 1614, 1677, 1770, 3034, 3047, 3088, 3113, 3188, 3506, 3593, 3790
Zero-point energy: 366 kJ/mol
Entropy at 298.15 K (vibrations below 60 cm^-1 counted as 60): 428.2 J/(mol K)
Rotational constants (GHz): 2.250, 0.761, 0.650

18
N[C@@H](O)CC(=O)C[N+](=O)[O-] C4H8N2O4
O -2.5619 -0.2380 -1.7617
H 2.1972 1.2309 -0.0521
C -0.3898 1.0136 0.1856
C -1.8357 1.3149 -0.2070
H 2.9278 -1.9940 0.7158
O 2.4290 0.3216 -0.2690
H 1.6555 -0.2366 1.5571
H 0.0477 -0.6814 -1.0015
O -3.1495 -0.5159 0.3122
H -0.5046 -1.0609 0.6192
H 1.9824 -2.1511 -0.5981
N 1.9811 -1.8846 0.3788
O 0.2688 1.9469 0.5844
C 0.1362 -0.3848 0.0484
N -2.5896 0.0932 -0.5862
C 1.5810 -0.5179 0.5040
H -1.8320 1.9764 -1.0677
H -2.3435 1.7675 0.6379

## O=C/C=C(\O)COC(F)(F)F, C5H5F3O3

Vibrational wavenumbers, cm⁻¹: 17, 56, 104, 128, 170, 214, 272, 276, 375, 438, 481, 506, 582, 627, 636, 688, 793, 806, 911, 932, 944, 1027, 1046, 1079, 1126, 1201, 1218, 1275, 1277, 1319, 1388, 1405, 1431, 1474, 1506, 1662, 1708, 3017, 3061, 3114, 3195, 3253
Zero-point energy: 280 kJ/mol
Entropy at 298.15 K (vibrations below 60 cm^-1 counted as 60): 422.6 J/(mol K)
Rotational constants (GHz): 2.917, 0.470, 0.436

16
O=C/C=C(\O)COC(F)(F)F C5H5F3O3
O 1.3463 0.5824 0.0816
C -0.8978 -0.1879 0.0349
H 0.5301 -1.4912 -0.8202
H -2.6863 -0.6984 0.0449
C -1.4976 -2.3159 -0.9290
C -0.5079 -1.3283 -0.5874
H -0.2993 1.8409 -0.0451
C 0.0120 0.9209 0.4504
F 2.3159 1.7149 1.7327
H -1.1484 -3.2285 -1.4277
O -2.7015 -2.1875 -0.6904
O -2.1540 0.0813 0.3531
F 3.4452 1.0593 0.0185
H -0.0631 1.0573 1.5295
C 2.2677 1.4983 0.4150
F 2.0388 2.6823 -0.1608